# Calculated reaction thermochemistry (gas phase, 298.15 K, from a machine-learned potential, ±0.7 kcal/mol)

reaction                                                                     heat of reaction (kcal/mol)
COc1ccc([SiH2]CB(O)O)cc1 + ClCl ⇌ COc1ccc([SiH2]CB(O)O)cc1Cl + Cl            -27.5
CC#CCBC(N)=O + O ⇌ CC#CCBC(=O)O + N                                          2.7
C=C(CN)COC=CCN + [H][H] ⇌ CC(CN)COC=CCN                                      -30.0
CS(=O)(=O)COC(=O)CC(N)=O + C ⇌ CC(=O)OCS(C)(=O)=O + CC(N)=O                  3.0
N#CCC(=O)C=CCBr + Cl ⇌ N#CCC(=O)C=CCCl + Br                                  2.8
C=Cc1cc(C(C)C)c(S(C)(=O)=O)o1 + ClCl ⇌ C=Cc1oc(S(C)(=O)=O)c(C(C)C)c1Cl + Cl  -26.0
C=Cc1cc(NC(C)=O)[nH]n1 + ClCl ⇌ C=Cc1n[nH]c(NC(C)=O)c1Cl + Cl                -26.7
O=C(OO)C1CCCC1O ⇌ O=C(OO)C1=CCCC1 + O                                        7.9